## Electron affinities of radicals (calculated, gas phase, 298.15 K, ±0.02 eV)

radical: anion | electron affinity (eV)
CN(C)[C]1CC(S)OC1=O: CN(C)[C-]1CC(S)OC1=O | 1.411
CN(C)CNS(=O)(=O)c1cccc(C[NH])c1: CN(C)CNS(=O)(=O)c1cccc(C[NH-])c1 | 1.530
[O]N=Cc1c[nH]cn1: [O-]N=Cc1c[nH]cn1 | 1.667
CC(=O)C1CC(C(C)(C)C)C[CH]C1=O: CC(=O)C1CC(C(C)(C)C)C[CH-]C1=O | 2.081
CC(=O)C[C](O)C(=O)CCO: CC(=O)C[C-](O)C(=O)CCO | 2.129
[CH2]C(=O)CC=NCOC(C)=O: [CH2-]C(=O)CC=NCOC(C)=O | 2.188
[CH2]C(=O)OCN=CCC(C)=O: [CH2-]C(=O)OCN=CCC(C)=O | 2.224
[CH2]C(=O)C1CC(C(C)(C)C)CCC1=O: [CH2-]C(=O)C1CC(C(C)(C)C)CCC1=O | 2.258
O=NOc1ccc([S])o1: O=NOc1ccc([S-])o1 | 2.311
CC(=O)[CH]C=NCOC(C)=O: CC(=O)[CH-]C=NCOC(C)=O | 2.615
CC(=O)[C]1CC(C(C)(C)C)CCC1=O: CC(=O)[C-]1CC(C(C)(C)C)CCC1=O | 2.643
CC(=O)[CH]C(O)C(=O)CCO: CC(=O)[CH-]C(O)C(=O)CCO | 2.684
CN(C)C1CC([S])OC1=O: CN(C)C1CC([S-])OC1=O | 2.721
CC(=O)CC(O)C(=O)[CH]CO: CC(=O)CC(O)C(=O)[CH-]CO | 2.759
CC(C)(C)C1=CC(C(C)(C)C)=N[N]1: CC(C)(C)c1cc(C(C)(C)C)[n-]n1 | 2.765
[CH2]C(=O)CC(O)C(=O)CCO: [CH2-]C(=O)CC(O)C(=O)CCO | 2.843
NC(=O)c1cncc([O])c1: NC(=O)c1cncc([O-])c1 | 2.893
ON=CC1=C[N]C=N1: ON=Cc1c[n-]cn1 | 3.249
CN(C)C[N]S(=O)(=O)c1cccc(CN)c1: CN(C)C[N-]S(=O)(=O)c1cccc(CN)c1 | 3.309
[NH]C(=O)c1cncc(O)c1: [NH-]C(=O)c1cncc(O)c1 | 3.327
CC(=O)CC([O])C(=O)CCO: CC(=O)CC([O-])C(=O)CCO | 3.362